Reaction enthalpies from bond strengths, calculated (isolated molecules, 298.15 K, bond dissociation enthalpies in kcal/mol, machine-learned potential, ±0.6 kcal/mol):

NC(=O)c1ccc(Br)cc1C(=O)O + Br → O=C(O)Br + NC(=O)c1ccc(Br)cc1
Broken: C-C in NC(=O)c1ccc(Br)cc1C(=O)O 100.2, Br-H in Br 87.2
Formed: C-Br in O=C(O)Br 68.8, C-H in NC(=O)c1ccc(Br)cc1 110.9
ΔH = 187.4 - 179.7 = 7.7 kcal/mol